Calculated enthalpies of isomers (gas phase, 298.15 K, from a machine-learned potential, ±0.3 kcal/mol)

C17H20N2O2S

isomer	relative enthalpy (kcal/mol)
N#Cc1cc(CS[C@H]2CC[C@H]3OCC[C@@H]3C2)cc(C(N)=O)c1	3.4
N#Cc1cc(CS[C@H]2CC[C@@H]3OCC[C@H]3C2)cc(C(N)=O)c1	2.9
N#Cc1cc(CS[C@H]2CC[C@@H]3OCC[C@@H]3C2)cc(C(N)=O)c1	1.5
N#Cc1cc(CS[C@H]2CC[C@H]3OCC[C@H]3C2)cc(C(N)=O)c1	0.0

C5H6OS

isomer	relative enthalpy (kcal/mol)
C#CCCC(=O)S	2.7
O=CCC#CCS	14.9
C#CCC(=O)CS	10.2
C#C/C=C/[S@](C)=O	36.9
C#C/C=C/[C@H](O)S	20.9
CC#CCC(=O)S	0.0

C10H19NO

isomer	relative enthalpy (kcal/mol)
C1CCO[C@H]2CNCC[C@H]2CC1	0.0
C1CCO[C@H]2CNCC[C@@H]2CC1	0.1